Bond strengths, calculated (isolated molecules, 298.15 K, ±0.02 eV)

C=Cc1csc(C(C)(C)C)n1

bond: radicals formed | bond dissociation enthalpy (eV)
C-C: C=Cc1csc([C](C)C)n1 + methyl radical, [CH3] | 3.182
C-C: C=Cc1cs[c]n1 + tert-butyl radical, C[C](C)C | 4.385
C-H: [CH2]C(C)(C)c1nc(C=C)cs1 + hydrogen atom, [H] | 4.421
C-H: C=[C]c1csc(C(C)(C)C)n1 + hydrogen atom, [H] | 4.783
C-H: [CH]=Cc1csc(C(C)(C)C)n1 + hydrogen atom, [H] | 4.878
C-H: C=Cc1[c]sc(C(C)(C)C)n1 + hydrogen atom, [H] | 5.125
C-C: vinyl radical, [CH]=C + CC(C)(C)c1n[c]cs1 | 5.167

CS(=O)(=O)CN=CCF

C-S: C[S](=O)=O + [CH2]N=CCF | 2.558
C-S: methyl radical, [CH3] + O=[S](=O)CN=CCF | 3.171
C-N: [CH2]S(C)(=O)=O + [N]=CCF | 3.394
C-H: CS(=O)(=O)CN=C[CH]F + hydrogen atom, [H] | 3.793
C-C: [CH]=NCS(C)(=O)=O + [CH2]F | 3.997
C-H: CS(=O)(=O)[CH]N=CCF + hydrogen atom, [H] | 4.037
C-F: [CH2]C=NCS(C)(=O)=O + fluorine atom, [F] | 4.267
C-H: CS(=O)(=O)CN=[C]CF + hydrogen atom, [H] | 4.314
C-H: [CH2]S(=O)(=O)CN=CCF + hydrogen atom, [H] | 4.538

Cc1c[nH]cc1CN

C-N: [CH2]c1c[nH]cc1C + amino radical, [NH2] | 3.183
C-H: Cc1c[nH]cc1[CH]N + hydrogen atom, [H] | 3.687
C-H: [CH2]c1c[nH]cc1CN + hydrogen atom, [H] | 3.892
N-H: CC1=C[N]C=C1CN + hydrogen atom, [H] | 4.053
N-H: Cc1c[nH]cc1C[NH] + hydrogen atom, [H] | 4.336
C-C: Cc1[c]c[nH]c1 + [CH2]N | 4.407
C-C: methyl radical, [CH3] + NCc1[c]c[nH]c1 | 4.745
C-H: Cc1c[nH][c]c1CN + hydrogen atom, [H] | 5.175
C-H: Cc1[c][nH]cc1CN + hydrogen atom, [H] | 5.178